Bonds broken and formed, calculated (isolated molecules, 298.15 K, bond dissociation enthalpies in kJ/mol, ±2 kJ/mol)

COc1ccc2cc(C=O)oc2c1 + Cl -> O=Cc1cc2ccc(Cl)cc2o1 + CO
Broken: C-O in COc1ccc2cc(C=O)oc2c1 429, Cl-H in Cl 431
Formed: C-Cl in O=Cc1cc2ccc(Cl)cc2o1 404, O-H in CO 438
ΔH = 860 - 842 = 18 kJ/mol

COc1ccc2cc(CN)oc2c1 + S -> CS + NCc1cc2ccc(O)cc2o1
Broken: C-O in COc1ccc2cc(CN)oc2c1 256, S-H in S 380
Formed: C-S in CS 311, O-H in NCc1cc2ccc(O)cc2o1 349
ΔH = 636 - 660 = -24 kJ/mol

COc1ccc2cc(S)oc2c1 + OO -> Oc1ccc2cc(S)oc2c1 + COO
Broken: C-O in COc1ccc2cc(S)oc2c1 423, O-O in OO 210
Formed: C-O in Oc1ccc2cc(S)oc2c1 465, O-O in COO 184
ΔH = 633 - 649 = -16 kJ/mol